# Deprotonation enthalpies (calculated, gas phase, 298.15 K, ±2 kJ/mol)

## Nc1cn(C(=O)O)nn1

ion formed,atom,deprotonation enthalpy (kJ/mol)
Nc1cn(C(=O)[O-])nn1,O,1357
[NH-]c1cn(C(=O)O)nn1,N,1490

## N#CC=Cc1ccc(N)cc1

ion formed,atom,deprotonation enthalpy (kJ/mol)
N#CC=Cc1ccc([NH-])cc1,N,1446